Calculated geometry (gas phase, Å, at the energy minimum)

**Cc1cc(C(Cl)(Cl)[C@@H]2CCOC2)c(/C=N\O)cc1[C@@H](C)CN, C16H22Cl2N2O2**

Rotational constants (GHz): 0.385, 0.158, 0.136

44
Cc1cc(C(Cl)(Cl)[C@@H]2CCOC2)c(/C=N\O)cc1[C@@H](C)CN C16H22Cl2N2O2
C -1.0781 -0.9110 2.6341
C -0.6507 -0.1363 1.4178
C 0.4745 -0.5519 0.7078
C 0.9197 0.0864 -0.4485
C 2.1501 -0.4387 -1.1663
Cl 1.7729 -0.6777 -2.9020
Cl 3.4569 0.8068 -1.0369
C 2.7277 -1.7383 -0.6064
C 4.0228 -2.2073 -1.2914
C 3.8187 -3.7127 -1.3804
O 2.4319 -3.8652 -1.6299
C 1.7832 -2.9567 -0.7628
C 0.1999 1.2044 -0.9044
C 0.5727 1.9801 -2.1066
N -0.2012 2.4031 -3.0339
O -1.5338 1.9960 -2.8635
C -0.9018 1.6369 -0.1701
C -1.3559 0.9877 0.9730
C -2.5656 1.5061 1.7166
C -2.1422 2.5113 2.7898
C -3.6180 2.1413 0.7981
N -4.1012 1.3330 -0.3107
H -2.0540 -1.3743 2.4841
H -1.1555 -0.2710 3.5126
H -0.3640 -1.7017 2.8546
H 1.0025 -1.4145 1.0852
H 2.9311 -1.5471 0.4468
H 4.9080 -1.9267 -0.7263
H 4.0994 -1.7864 -2.2916
H 4.0901 -4.2045 -0.4381
H 4.3607 -4.1841 -2.1952
H 0.8187 -2.7040 -1.1966
H 1.6203 -3.4251 0.2146
H 1.6053 2.2616 -2.2591
H -1.9476 2.3457 -3.6559
H -1.4250 2.5103 -0.5291
H -3.0444 0.6560 2.2107
H -1.6558 3.3703 2.3261
H -1.4379 2.0719 3.4950
H -3.0075 2.8689 3.3483
H -3.2331 3.0781 0.3906
H -4.4736 2.4163 1.4175
H -3.3440 1.1069 -0.9442
H -4.4764 0.4560 0.0262

**Cc1cc(C(Cl)(Cl)[C@@H]2CCOC2)c(/C=N\O)cc1[C@H](C)CN, C16H22Cl2N2O2**

Rotational constants (GHz): 0.382, 0.163, 0.152

44
Cc1cc(C(Cl)(Cl)[C@@H]2CCOC2)c(/C=N\O)cc1[C@H](C)CN C16H22Cl2N2O2
C -2.0034 2.9166 -0.4454
C -1.3728 1.6688 0.1114
C -0.0627 1.7283 0.5813
C 0.6060 0.6227 1.1030
C 2.0772 0.7008 1.4876
Cl 2.2874 0.1330 3.1870
Cl 2.6843 2.3827 1.4593
C 2.9429 -0.1633 0.5673
C 4.4394 -0.1995 0.9104
C 5.0879 -0.1320 -0.4660
O 4.2395 0.7200 -1.2168
C 2.9174 0.3202 -0.9018
C -0.0912 -0.5938 1.1667
C 0.4511 -1.8702 1.6957
N 0.7211 -2.9087 1.0011
O 0.5623 -2.6674 -0.3755
C -1.4071 -0.6486 0.7101
C -2.0655 0.4524 0.1716
C -3.4588 0.3066 -0.3983
C -4.3514 -0.6328 0.4065
C -3.3714 -0.1359 -1.8673
N -2.7568 -1.4554 -1.9870
H -2.3353 2.7751 -1.4739
H -1.2924 3.7396 -0.4313
H -2.8746 3.2148 0.1387
H 0.4542 2.6739 0.5271
H 2.5268 -1.1664 0.6219
H 4.7099 -1.0926 1.4680
H 4.7194 0.6750 1.4943
H 5.1306 -1.1258 -0.9283
H 6.0841 0.3018 -0.4650
H 2.2592 1.1700 -1.0684
H 2.6034 -0.5028 -1.5505
H 0.5894 -2.0095 2.7589
H 0.7820 -3.5233 -0.7511
H -1.9190 -1.5992 0.7620
H -3.9244 1.2937 -0.4009
H -4.0214 -1.6645 0.3134
H -4.3590 -0.3578 1.4604
H -5.3737 -0.5812 0.0314
H -4.3855 -0.2030 -2.2647
H -2.8467 0.6393 -2.4384
H -1.7691 -1.4110 -1.7675
H -2.8330 -1.7904 -2.9371

**C[Si](C)(C)N1CC(NC(=O)Nc2cnccn2)C1, C11H19N5OSi**

Rotational constants (GHz): 0.730, 0.157, 0.137

37
C[Si](C)(C)N1CC(NC(=O)Nc2cnccn2)C1 C11H19N5OSi
C 1.5990 -0.7157 -4.2187
Si 2.1610 -0.0815 -2.5610
C 1.7078 1.7298 -2.4069
C 3.9962 -0.2756 -2.3158
N 1.3753 -1.0427 -1.3606
C 1.5232 -0.8962 0.1019
C 0.1357 -1.5465 0.2660
N -0.7711 -0.9866 1.2216
C -1.3814 -1.7478 2.1533
O -1.2374 -2.9470 2.2996
N -2.2570 -1.0723 3.0213
C -2.6429 0.2465 3.1002
C -3.5829 0.6121 4.0908
N -4.0047 1.8502 4.2348
C -3.4963 2.7640 3.3889
C -2.5796 2.4114 2.4227
N -2.1436 1.1515 2.2681
C -0.0844 -1.2222 -1.2241
H 1.8922 -1.7562 -4.3583
H 2.0292 -0.1282 -5.0311
H 0.5129 -0.6575 -4.3108
H 0.6331 1.8823 -2.5243
H 2.2091 2.3264 -3.1713
H 1.9980 2.1318 -1.4343
H 4.2982 -1.3160 -2.4364
H 4.5526 0.3264 -3.0356
H 4.2954 0.0477 -1.3172
H 1.5159 0.1471 0.4457
H 2.3765 -1.4138 0.5384
H 0.2043 -2.6139 0.4465
H -0.9910 0.0018 1.2186
H -2.6730 -1.7098 3.6792
H -3.9837 -0.1365 4.7642
H -3.8368 3.7828 3.4984
H -2.1719 3.1469 1.7434
H -0.6584 -0.2935 -1.3466
H -0.5193 -1.9997 -1.8508

**C[C@@H]1CS[C@@H](O[C@H](/N=N/c2ccccc2)c2cccc(C#N)c2)N1, C18H18N4OS**

Rotational constants (GHz): 0.211, 0.164, 0.107

42
C[C@@H]1CS[C@@H](O[C@H](/N=N/c2ccccc2)c2cccc(C#N)c2)N1 C18H18N4OS
C -2.7624 -2.7540 -1.8801
C -1.3064 -2.8170 -1.4682
C -0.7676 -4.2362 -1.3927
S 0.7070 -4.1233 -0.3376
C 0.2296 -2.4969 0.2971
O 1.1406 -1.5309 -0.2514
C 1.3118 -0.4048 0.5492
N 0.0528 0.3737 0.5983
N -0.1712 0.8103 1.7432
C -1.3485 1.6100 1.8486
C -1.8106 1.8317 3.1411
C -2.9572 2.5916 3.3413
C -3.6210 3.1415 2.2510
C -3.1405 2.9320 0.9589
C -2.0048 2.1649 0.7492
C 2.3742 0.4764 -0.0597
C 2.8177 1.5939 0.6466
C 3.7864 2.4292 0.1050
C 4.3180 2.1588 -1.1488
C 3.8703 1.0420 -1.8544
C 4.4142 0.7565 -3.1517
N 4.8536 0.5311 -4.1993
C 2.8977 0.1979 -1.3148
N -1.1330 -2.3167 -0.1045
H -3.3741 -3.3224 -1.1808
H -2.8960 -3.1615 -2.8813
H -3.1166 -1.7231 -1.8881
H -0.6925 -2.2490 -2.1786
H -1.4981 -4.8977 -0.9301
H -0.4824 -4.6203 -2.3689
H 0.3226 -2.4665 1.3838
H 1.5792 -0.6796 1.5763
H -1.2682 1.3979 3.9691
H -3.3262 2.7582 4.3428
H -4.5071 3.7407 2.4047
H -3.6522 3.3742 0.1160
H -1.6125 1.9992 -0.2430
H 2.4011 1.8076 1.6223
H 4.1289 3.2903 0.6599
H 5.0721 2.7991 -1.5818
H 2.5611 -0.6698 -1.8603
H -1.3898 -1.3390 -0.0285